**Bond strengths (calculated, gas phase, 298.15 K, ±2 kJ/mol)**

**COC(=O)c1nccc(OC(C)=O)n1**

bond: radicals formed; bond dissociation enthalpy (kJ/mol)
- C-H: COC(=O)c1nc[c]c(OC(C)=O)n1 + hydrogen atom ([H]); 480
- C-H: COC(=O)c1n[c]cc(OC(C)=O)n1 + hydrogen atom ([H]); 452
- C-H: [CH2]OC(=O)c1nccc(OC(C)=O)n1 + hydrogen atom ([H]); 415
- C-O: methoxy radical (C[O]) + CC(=O)Oc1ccnc([C]=O)n1; 413
- C-H: [CH2]C(=O)Oc1ccnc(C(=O)OC)n1 + hydrogen atom ([H]); 412
- C-O: COC(=O)c1n[c]ccn1 + CC([O])=O; 410
- C-C: CO[C]=O + CC(=O)Oc1ccn[c]n1; 409
- C-C: COC(=O)c1nccc(O[C]=O)n1 + methyl radical ([CH3]); 389
- C-O: COC(=O)c1nccc([O])n1 + acetyl radical (C[C]=O); 363
- C-O: methyl radical ([CH3]) + CC(=O)Oc1ccnc(C([O])=O)n1; 362

**COC(=O)c1nccc(S(C)(=O)=O)n1**

- C-H: COC(=O)c1nc[c]c(S(C)(=O)=O)n1 + hydrogen atom ([H]); 490
- C-H: COC(=O)c1n[c]cc(S(C)(=O)=O)n1 + hydrogen atom ([H]); 451
- C-H: [CH2]S(=O)(=O)c1ccnc(C(=O)OC)n1 + hydrogen atom ([H]); 439
- C-O: methoxy radical (C[O]) + CS(=O)(=O)c1ccnc([C]=O)n1; 418
- C-H: [CH2]OC(=O)c1nccc(S(C)(=O)=O)n1 + hydrogen atom ([H]); 416
- C-C: CO[C]=O + CS(=O)(=O)c1ccn[c]n1; 413
- C-O: methyl radical ([CH3]) + CS(=O)(=O)c1ccnc(C([O])=O)n1; 368
- C-S: COC(=O)c1nccc([S](=O)=O)n1 + methyl radical ([CH3]); 312
- C-S: COC(=O)c1n[c]ccn1 + C[S](=O)=O; 311

**COC(=O)c1nccc(S)n1**

- C-H: COC(=O)c1nc[c]c(S)n1 + hydrogen atom ([H]); 481
- C-H: COC(=O)c1n[c]cc(S)n1 + hydrogen atom ([H]); 450
- C-H: [CH2]OC(=O)c1nccc(S)n1 + hydrogen atom ([H]); 415
- C-O: methoxy radical (C[O]) + O=[C]c1nccc(S)n1; 413
- C-C: CO[C]=O + Sc1ccn[c]n1; 409
- S-H: COC(=O)c1nccc([S])n1 + hydrogen atom ([H]); 376
- C-O: methyl radical ([CH3]) + [O]C(=O)c1nccc(S)n1; 362
- C-S: COC(=O)c1n[c]ccn1 + sulfanyl radical ([SH]); 358

**COC(=O)c1ncccn1**

- C-H: COC(=O)c1nc[c]cn1 + hydrogen atom ([H]); 480
- C-H: COC(=O)c1n[c]ccn1 + hydrogen atom ([H]); 446
- C-H: [CH2]OC(=O)c1ncccn1 + hydrogen atom ([H]); 415
- C-O: methoxy radical (C[O]) + O=[C]c1ncccn1; 412
- C-C: CO[C]=O + [c]1ncccn1; 407
- C-O: methyl radical ([CH3]) + [O]C(=O)c1ncccn1; 360

**COCc1ccnc(-c2ccncc2)n1**

- C-C: COCc1ccn[c]n1 + [c]1ccncc1; 488
- C-H: COCc1[c]cnc(-c2ccncc2)n1 + hydrogen atom ([H]); 486
- C-H: COCc1ccnc(-c2[c]cncc2)n1 + hydrogen atom ([H]); 480
- C-H: COCc1ccnc(-c2c[c]ncc2)n1 + hydrogen atom ([H]); 450
- C-H: COCc1c[c]nc(-c2ccncc2)n1 + hydrogen atom ([H]); 446
- C-H: [CH2]OCc1ccnc(-c2ccncc2)n1 + hydrogen atom ([H]); 406
- C-C: [CH2]OC + [c]1ccnc(-c2ccncc2)n1; 402
- C-O: methyl radical ([CH3]) + [O]Cc1ccnc(-c2ccncc2)n1; 352
- C-H: CO[CH]c1ccnc(-c2ccncc2)n1 + hydrogen atom ([H]); 349
- C-O: methoxy radical (C[O]) + [CH2]c1ccnc(-c2ccncc2)n1; 317

**COCc1nccc(C(=O)OC)n1**

- C-H: COCc1nc[c]c(C(=O)OC)n1 + hydrogen atom ([H]); 486
- C-H: COCc1n[c]cc(C(=O)OC)n1 + hydrogen atom ([H]); 448
- C-O: COCc1nccc([C]=O)n1 + methoxy radical (C[O]); 425
- C-H: [CH2]OC(=O)c1ccnc(COC)n1 + hydrogen atom ([H]); 416
- C-C: COCc1n[c]ccn1 + CO[C]=O; 411
- C-H: [CH2]OCc1nccc(C(=O)OC)n1 + hydrogen atom ([H]); 402
- C-C: [CH2]OC + COC(=O)c1ccn[c]n1; 402
- C-O: COCc1nccc(C([O])=O)n1 + methyl radical ([CH3]); 371
- C-O: methyl radical ([CH3]) + COC(=O)c1ccnc(C[O])n1; 350
- C-H: CO[CH]c1nccc(C(=O)OC)n1 + hydrogen atom ([H]); 349
- C-O: methoxy radical (C[O]) + [CH2]c1nccc(C(=O)OC)n1; 305

**COCc1nccc(Cl)n1**

- C-H: COCc1nc[c]c(Cl)n1 + hydrogen atom ([H]); 485
- C-H: COCc1n[c]cc(Cl)n1 + hydrogen atom ([H]); 449
- C-C: [CH2]OC + Clc1ccn[c]n1; 403
- C-H: [CH2]OCc1nccc(Cl)n1 + hydrogen atom ([H]); 403
- C-Cl: COCc1n[c]ccn1 + chlorine atom ([Cl]); 384
- C-O: methyl radical ([CH3]) + [O]Cc1nccc(Cl)n1; 350
- C-H: CO[CH]c1nccc(Cl)n1 + hydrogen atom ([H]); 344
- C-O: methoxy radical (C[O]) + [CH2]c1nccc(Cl)n1; 304

**COCc1ncccn1**

- C-H: COCc1nc[c]cn1 + hydrogen atom ([H]); 479
- C-H: COCc1n[c]ccn1 + hydrogen atom ([H]); 445
- C-H: [CH2]OCc1ncccn1 + hydrogen atom ([H]); 402
- C-C: [CH2]OC + [c]1ncccn1; 400
- C-O: methyl radical ([CH3]) + [O]Cc1ncccn1; 349
- C-H: CO[CH]c1ncccn1 + hydrogen atom ([H]); 347
- C-O: methoxy radical (C[O]) + [CH2]c1ncccn1; 305